**Vibrations of C#C[C@@H](C=C)N/C=C/N, C7H10N2, computed (isolated molecules, harmonic)**

Frequencies (harmonic, cm-1): 64, 84, 132, 145, 172, 211, 267, 304, 330, 366, 395, 527, 597, 641, 650, 657, 678, 687, 774, 808, 904, 928, 957, 998, 1019, 1024, 1105, 1134, 1202, 1237, 1309, 1318, 1343, 1356, 1392, 1448, 1497, 1652, 1694, 1742, 2164, 3022, 3154, 3159, 3177, 3197, 3248, 3460, 3522, 3548, 3619
Zero-point energy: 4.279 eV
Entropy at 298.15 K (vibrations below 60 cm^-1 counted as 60): 412.2 J/(mol K)
Rotational constants (GHz): 3.161, 0.907, 0.752